Dissociation curves of O[C@@H](F)S and NC=O, H···O, computed (isolated molecules, molecules kept rigid in the shapes that they have in contact, zero with the same shapes far apart, ±0.4 kJ/mol)

distance (Å)  interaction energy (kJ/mol)
1.31          -14
1.51          -51
1.71          -59
1.91          -55
2.11          -47
2.41          -35
2.71          -26
3.21          -15
3.71          -9
4.71          -4
5.71          -2
7.71          -1